Effects of one substituent (computed, isolated molecules, 298.15 K, from a machine-learned potential, ±0.6 kcal/mol)

Bond dissociation enthalpy:

substituent	molecule	product	bond dissociation enthalpy (kcal/mol)
phenoxy	NC(CCO)C(=O)NCOc1ccccc1	N[C](CCO)C(=O)NCOc1ccccc1 + [H]	83.9
mercapto	NC(CCO)C(=O)NCS	N[C](CCO)C(=O)NCS + [H]	83.5
dihydroxyboryl	NC(CCO)C(=O)NCB(O)O	N[C](CCO)C(=O)NCB(O)O + [H]	85.0
H	CNC(=O)C(N)CCO	CNC(=O)[C](N)CCO + [H]	84.7
hydroxy	NC(CCO)C(=O)NCO	N[C](CCO)C(=O)NCO + [H]	83.1
phenyl	NC(CCO)C(=O)NCc1ccccc1	N[C](CCO)C(=O)NCc1ccccc1 + [H]	85.9

substituent	molecule	product	bond dissociation enthalpy (kcal/mol)
benzyl	CCC1CN(Cc2ccccc2)CCO1	CCC1CN(Cc2ccccc2)C[CH]O1 + [H]	97.1
hydroxymethyl	CCC1CN(CO)CCO1	CCC1CN(CO)C[CH]O1 + [H]	97.1
cyano	CCC1CN(C#N)CCO1	CCC1CN(C#N)C[CH]O1 + [H]	97.7
tert-butyl	CCC1CN(C(C)(C)C)CCO1	CCC1CN(C(C)(C)C)C[CH]O1 + [H]	97.0
acetoxy	CCC1CN(OC(C)=O)CCO1	CCC1CN(OC(C)=O)C[CH]O1 + [H]	97.5
ethynyl	C#CN1CCOC(CC)C1	C#CN1C[CH]OC(CC)C1 + [H]	97.4
methylthio	CCC1CN(SC)CCO1	CCC1CN(SC)C[CH]O1 + [H]	97.9
ethyl	CCC1CN(CC)CCO1	CCC1CN(CC)C[CH]O1 + [H]	97.1
trifluoromethyl	CCC1CN(C(F)(F)F)CCO1	CCC1CN(C(F)(F)F)C[CH]O1 + [H]	97.6
dimethylamino	CCC1CN(N(C)C)CCO1	CCC1CN(N(C)C)C[CH]O1 + [H]	97.3
cyclopropyl	CCC1CN(C2CC2)CCO1	CCC1CN(C2CC2)C[CH]O1 + [H]	97.5
amino	CCC1CN(N)CCO1	CCC1CN(N)C[CH]O1 + [H]	96.9

Deprotonation enthalpy:

substituent	molecule	product	deprotonation enthalpy (kcal/mol)
acetoxy	C#CCC(=O)N(C)COC(C)=O	C#C[CH-]C(=O)N(C)COC(C)=O	351.0
ethyl	C#CCC(=O)N(C)CCC	C#C[CH-]C(=O)N(C)CCC	358.6
mercapto	C#CCC(=O)N(C)CS	C#C[CH-]C(=O)N(C)CS	351.3
ethynyl	C#CCC(=O)N(C)CC#C	C#C[CH-]C(=O)N(C)CC#C	354.8
amino	C#CCC(=O)N(C)CN	C#C[CH-]C(=O)N(C)CN	354.5
fluoro	C#CCC(=O)N(C)CF	C#C[CH-]C(=O)N(C)CF	351.6
vinyl	C#CCC(=O)N(C)CC=C	C#C[CH-]C(=O)N(C)CC=C	357.2
trifluoromethyl	C#CCC(=O)N(C)CC(F)(F)F	C#C[CH-]C(=O)N(C)CC(F)(F)F	351.3
aminomethyl	C#CCC(=O)N(C)CCN	C#C[CH-]C(=O)N(C)CCN	355.2
carbamoyl	C#CCC(=O)N(C)CC(N)=O	C#C[CH-]C(=O)N(C)CC(N)=O	346.7
hydroxymethyl	C#CCC(=O)N(C)CCO	C#C[CH-]C(=O)N(C)CCO	349.3
phenyl	C#CCC(=O)N(C)Cc1ccccc1	C#C[CH-]C(=O)N(C)Cc1ccccc1	354.9